Reaction enthalpies from bond strengths, calculated (gas phase, 298.15 K, bond dissociation enthalpies in kJ/mol, ±2 kJ/mol):

C=CCC(=O)OCC(C)(C)C + ClCl (chlorine) -> CCl (chloromethane) + C=CCC(=O)OCC(C)(C)Cl
Broken: C-C in C=CCC(=O)OCC(C)(C)C 367.9, Cl-Cl in ClCl (chlorine) 242.0
Formed: C-Cl in CCl (chloromethane) 349.7, C-Cl in C=CCC(=O)OCC(C)(C)Cl 352.5
ΔH = 609.9 - 702.2 = -92.3 kJ/mol

C=CCC(=O)OCCN + ClCl (chlorine) -> Cl (hydrogen chloride) + C=CC(Cl)C(=O)OCCN
Broken: H-C in C=CCC(=O)OCCN 341.0, Cl-Cl in ClCl (chlorine) 242.0
Formed: H-Cl in Cl (hydrogen chloride) 431.1, C-Cl in C=CC(Cl)C(=O)OCCN 261.1
ΔH = 583.0 - 692.2 = -109.2 kJ/mol

C=CCC(=O)OCCO + Br (hydrogen bromide) -> C=CBr + CC(=O)OCCO
Broken: C-C in C=CCC(=O)OCCO 402.8, Br-H in Br (hydrogen bromide) 364.7
Formed: C-Br in C=CBr 333.9, C-H in CC(=O)OCCO 412.4
ΔH = 767.5 - 746.3 = 21.2 kJ/mol